**Tautomeric equilibria, calculated (isolated molecules, 298.15 K, machine-learned potential, ±0.7 kcal/mol)**

{"tautomer_a": "CC(=O)c1cc(C(N)=O)cc(C(C)=O)n1", "tautomer_b": "CC(=O)c1cc(C(=N)O)cc(C(C)=O)n1", "delta_h_a_to_b_kcal_per_mol": 11.3, "delta_g_a_to_b_kcal_per_mol": 11.7, "b_at_equilibrium": "<1"}
{"tautomer_a": "CC(=O)c1cc(C(N)=O)cc(C(C)=O)n1", "tautomer_b": "C=C(O)c1cc(C(=N)O)cc(C(=C)O)n1", "delta_h_a_to_b_kcal_per_mol": 29.9, "delta_g_a_to_b_kcal_per_mol": 31.7, "b_at_equilibrium": "<1"}
{"tautomer_a": "CC(=O)c1cc(C(N)=O)cc(C(C)=O)n1", "tautomer_b": "C=C(O)c1cc(C(N)=O)cc(C(=C)O)n1", "delta_h_a_to_b_kcal_per_mol": 18.5, "delta_g_a_to_b_kcal_per_mol": 20.0, "b_at_equilibrium": "<1"}
{"tautomer_a": "CC(=O)c1cc(C(N)=O)cc(C(C)=O)n1", "tautomer_b": "C=C(O)c1cc(C(N)=O)cc(C(C)=O)n1", "delta_h_a_to_b_kcal_per_mol": 7.8, "delta_g_a_to_b_kcal_per_mol": 8.6, "b_at_equilibrium": "<1"}
{"tautomer_a": "NCc1ncc(C(N)=O)nn1", "tautomer_b": "N=C(O)c1cnc(CN)nn1", "delta_h_a_to_b_kcal_per_mol": 14.0, "delta_g_a_to_b_kcal_per_mol": 14.3, "b_at_equilibrium": "<1"}